**Calculated bonds broken and formed (gas phase, 298.15 K, bond dissociation enthalpies in kJ/mol, ±3 kJ/mol)**

CC(CCc1ccccc1)CC(C)(C)C + BrBr → CC(CCBr)CC(C)(C)C + Brc1ccccc1: ΔH -18 kJ/mol
  broken: C-C in CC(CCc1ccccc1)CC(C)(C)C 430, Br-Br in BrBr 192
  formed: C-Br in CC(CCBr)CC(C)(C)C 297, C-Br in Brc1ccccc1 343